**Bond dissociation enthalpies of C=CCOC(=O)C=CC1CC1, calculated (gas phase, 298.15 K, ±2 kJ/mol)**

bond	radicals formed	bond dissociation enthalpy (kJ/mol)
C-C	[CH]=CC(=O)OCC=C + [CH]1CC1	475
C-H	C=CCOC(=O)[C]=CC1CC1 + hydrogen atom, [H]	472
C-H	[CH]=CCOC(=O)C=CC1CC1 + hydrogen atom, [H]	467
C-H	C=[C]COC(=O)C=CC1CC1 + hydrogen atom, [H]	459
C-H	C=CCOC(=O)C=CC1[CH]C1 + hydrogen atom, [H]	455
C-H	C=CCOC(=O)C=[C]C1CC1 + hydrogen atom, [H]	453
C-C	C=CCO[C]=O + [CH]=CC1CC1	447
C-O	C=CC[O] + O=[C]C=CC1CC1	419
C-C	vinyl radical, [CH]=C + [CH2]OC(=O)C=CC1CC1	416
C-H	C=CCOC(=O)C=C[C]1CC1 + hydrogen atom, [H]	392
C-H	C=C[CH]OC(=O)C=CC1CC1 + hydrogen atom, [H]	349
C-O	allyl radical, [CH2]C=C + [O]C(=O)C=CC1CC1	310